**Reaction enthalpies from bond strengths, computed (isolated molecules, 298.15 K, bond dissociation enthalpies in kJ/mol, ±3 kJ/mol)**

CC(=O)Oc1ccc2c(C3CC3)c[nH]c2c1 + CCl -> Cc1ccc2c(C3CC3)c[nH]c2c1 + CC(=O)OCl; broken C-O in CC(=O)Oc1ccc2c(C3CC3)c[nH]c2c1 418.1, C-Cl in CCl 349.7; formed C-C in Cc1ccc2c(C3CC3)c[nH]c2c1 431.2, O-Cl in CC(=O)OCl 196.7; ΔH 767.8 - 627.9 = 139.9 kJ/mol

CC(=O)Oc1ccc2c(CN)c[nH]c2c1 + Br -> NCBr + CC(=O)Oc1ccc2cc[nH]c2c1; broken C-C in CC(=O)Oc1ccc2c(CN)c[nH]c2c1 429.8, Br-H in Br 364.7; formed C-Br in NCBr 285.1, C-H in CC(=O)Oc1ccc2cc[nH]c2c1 501.9; ΔH 794.5 - 787.0 = 7.5 kJ/mol